Conformers, computed (isolated molecules, atoms numbered as in the SMILES, hydrogens last, ±0.4 kJ/mol)

CC(=O)/C(=C/c1ccns1)S(C)(=O)=O

conformer  shape                                                   energy above the lowest (kJ/mol)
1          C1-C2-C4-C5 146°; C4-C5-C6-C7 31°; C2-C4-S11-C12 -124°  0.00
2          C1-C2-C4-C5 149°; C4-C5-C6-C7 -25°; C2-C4-S11-C12 113°  3.19
3          C1-C2-C4-C5 -18°; C4-C5-C6-C7 23°; C2-C4-S11-C12 -27°   3.92

O=C(OCF)c1cnnc([C@@H](O)c2csnn2)n1

conformer  shape                                                                                                                           energy above the lowest (kJ/mol)
1          O1-C2-O3-C4 1°; C2-O3-C4-F5 82°; O1-C2-C6-C7 -1°; N9-C10-C11-O12 -33°; C10-C11-O12-H23 34°; hydrogen bond O12-H···N9 2.15 Å     0.00
2          O1-C2-O3-C4 -3°; C2-O3-C4-F5 -81°; O1-C2-C6-C7 1°; N9-C10-C11-O12 -10°; C10-C11-O12-H23 17°; hydrogen bond O12-H···N9 2.04 Å    1.64
3          O1-C2-O3-C4 2°; C2-O3-C4-F5 81°; O1-C2-C6-C7 -2°; N9-C10-C11-O12 155°; C10-C11-O12-H23 48°                                      2.34
4          O1-C2-O3-C4 3°; C2-O3-C4-F5 82°; O1-C2-C6-C7 4°; N9-C10-C11-O12 136°; C10-C11-O12-H23 46°                                       2.48
5          O1-C2-O3-C4 3°; C2-O3-C4-F5 83°; O1-C2-C6-C7 -174°; N9-C10-C11-O12 162°; C10-C11-O12-H23 30°; hydrogen bond O12-H···N18 2.12 Å  4.49